Enthalpies of homolysis of FC(F)(F)c1c(S)cccc1-c1ccccc1, computed (isolated molecules, 298.15 K, ±0.6 kcal/mol):

| bond | radicals formed | enthalpy of homolysis (kcal/mol) |
| --- | --- | --- |
| C-F | [F] (fluorine atom) + F[C](F)c1c(S)cccc1-c1ccccc1 | 118.5 |
| C-H | FC(F)(F)c1c(-c2ccccc2)[c]ccc1S + [H] (hydrogen atom) | 114.1 |
| C-H | FC(F)(F)c1c(S)cccc1-c1[c]cccc1 + [H] (hydrogen atom) | 113.4 |
| C-H | FC(F)(F)c1c(S)cccc1-c1cc[c]cc1 + [H] (hydrogen atom) | 113.0 |
| C-C | FC(F)(F)c1[c]cccc1S + [c]1ccccc1 (phenyl radical) | 113.0 |
| C-H | FC(F)(F)c1c(S)c[c]cc1-c1ccccc1 + [H] (hydrogen atom) | 112.9 |
| C-H | FC(F)(F)c1c(S)cccc1-c1c[c]ccc1 + [H] (hydrogen atom) | 112.8 |
| C-H | FC(F)(F)c1c(S)[c]ccc1-c1ccccc1 + [H] (hydrogen atom) | 112.7 |
| C-C | F[C](F)F + Sc1[c]c(-c2ccccc2)ccc1 | 102.3 |
| C-S | FC(F)(F)c1[c]cccc1-c1ccccc1 + [SH] (sulfanyl radical) | 83.7 |
| S-H | FC(F)(F)c1c([S])cccc1-c1ccccc1 + [H] (hydrogen atom) | 82.9 |